Geometry, calculated (isolated molecules, Å, at the energy minimum):

**C#C[C@@H]1CCC=C[C@@H]1c1cccs1, C12H12S**

25
C12H12S
H 1.41 3.90 -0.71
H 3.59 -2.29 -1.02
H -0.40 1.48 2.44
C 0.04 2.21 -0.07
C 1.31 -0.06 -2.06
C -0.84 -0.07 -0.64
C 2.58 -0.69 -2.15
H -2.44 0.23 2.60
H -1.31 0.29 -1.55
H 3.33 -0.46 -2.89
C -0.49 0.63 1.77
H -1.86 1.50 0.38
C -0.83 1.12 0.36
C -1.56 -0.33 2.27
C 0.76 3.11 -0.41
H -1.20 -0.87 3.15
H 0.48 0.14 1.74
S 1.36 -1.78 -0.18
C -1.98 -1.31 1.21
C -1.66 -1.20 -0.08
H -2.58 -2.15 1.53
C 0.54 -0.53 -1.04
C 2.74 -1.65 -1.19
H 0.98 0.73 -2.72
H -1.97 -1.96 -0.78

Rotational constants (GHz): 1.035, 0.670, 0.489

**CO[C@@H](O)/C=C\CCO, C6H12O3**

21
C6H12O3
H -1.99 -2.95 -1.45
O -0.37 -2.35 -0.31
H -2.37 -2.52 0.23
H 1.16 2.76 -0.88
H 1.73 -1.35 -0.92
H -0.86 0.06 0.76
H 0.10 1.52 2.82
C -0.41 -1.02 -0.78
O -1.30 -0.23 -0.05
H -0.81 -1.02 -1.80
H 2.56 0.81 -0.58
C 0.73 2.33 1.15
H 1.77 2.39 1.50
C 1.48 0.69 -0.57
H 0.26 3.31 1.29
C 1.02 -0.55 -0.76
C -1.63 -2.99 -0.42
C 0.70 1.95 -0.32
O 0.02 1.34 1.88
H -1.48 -4.02 -0.13
H -0.33 1.85 -0.64

Rotational constants (GHz): 3.143, 0.905, 0.791

**Oc1cc(C(F)F)ccn1, C6H5F2NO**

15
C6H5F2NO
H 0.08 0.01 3.55
H 0.53 1.90 0.62
F -0.11 2.28 -1.81
C -0.31 -1.11 -0.71
F -0.43 0.45 -2.97
C 0.05 0.23 -0.68
H -0.49 -1.62 -1.64
H -0.76 -2.81 0.53
N -0.28 -1.18 1.69
O 0.25 0.68 2.89
C 0.07 0.09 1.69
H 1.33 1.00 -2.25
C 0.29 0.99 -1.95
C 0.25 0.86 0.54
C -0.47 -1.77 0.50

Rotational constants (GHz): 2.710, 0.902, 0.689

**CC(C)(C)[C@@]12CNCC[C@@H]1[C@@H](N)[C@@H](N)NC2, C12H26N4**

42
C12H26N4
H -1.63 -2.38 -2.21
N -1.64 1.53 1.39
H -2.59 0.36 -0.11
H 1.29 -1.53 -1.56
H 2.54 1.86 -0.97
C -1.75 1.04 0.02
H -0.94 -2.45 -0.60
H -2.37 2.20 1.59
H 0.37 1.90 -1.71
C -0.42 0.37 -0.40
C 0.65 -1.02 -2.28
H -1.75 -1.39 1.24
H -2.47 0.45 -2.40
C -1.01 -0.80 1.78
C -1.47 -1.81 -1.30
H -2.70 0.19 2.67
H 3.57 -0.56 -0.50
H 0.32 2.34 -0.01
H -1.93 1.90 -0.63
H 0.60 -1.35 0.47
N 1.95 1.11 -0.64
N 1.79 -0.35 2.74
H 2.08 -1.28 2.46
C 1.24 0.34 1.57
H -0.65 -1.44 2.59
H 3.97 -0.64 1.08
N 3.19 -0.59 0.43
C 2.41 0.64 0.65
C -1.68 0.44 2.37
C -1.46 0.20 -2.73
H -0.96 1.12 -3.04
H 3.03 1.39 1.15
H 0.41 -1.72 -3.09
H 1.22 -0.20 -2.70
C 0.55 1.52 -0.70
H -1.55 -0.44 -3.61
C 0.13 -0.43 0.83
H -1.15 0.77 3.27
H 1.09 -0.45 3.46
H 0.83 1.29 1.92
C -0.66 -0.55 -1.65
H -2.45 -1.58 -0.88

Rotational constants (GHz): 0.670, 0.552, 0.410

**CC(C)(C)[C@@]12CNCC[C@@H]1[C@@H](N)[C@H](N)NC2, C12H26N4**

42
C12H26N4
N -1.09 -2.50 1.72
N -3.34 -0.64 1.70
H 1.08 -2.83 0.39
H 0.24 2.79 1.24
H -3.75 -0.56 0.78
H -1.75 -1.50 -0.04
C 0.22 -0.84 0.46
H -2.01 -2.66 2.11
H 1.96 -1.64 -0.52
H 3.46 1.53 0.18
C 0.96 -1.97 -0.27
H 0.49 3.07 -1.31
H -0.14 0.79 -2.55
C 2.70 0.77 -0.01
H 1.76 2.15 -2.12
C 0.23 -2.38 -1.55
C -1.17 -1.31 0.87
H 0.95 -2.84 -2.24
C -1.93 -0.25 1.66
H -3.86 -0.05 2.33
H 0.98 1.44 2.07
H -1.58 -0.28 2.69
H -1.90 0.56 -0.95
H -0.53 -3.14 -1.33
H -2.42 1.69 1.26
C 0.18 0.44 -0.44
H 2.98 0.27 -0.94
H -0.87 -3.32 1.17
C 1.11 2.15 1.26
H 1.99 2.76 1.48
H 2.18 3.29 -0.85
C 0.30 0.01 -1.92
C 1.44 2.55 -1.16
H -0.60 -1.37 -3.12
H 0.76 -0.62 1.38
H 1.35 -0.08 -2.21
H 2.75 0.04 0.79
N -0.45 -1.22 -2.13
C -1.21 1.08 -0.28
H -1.18 2.12 -0.61
C 1.33 1.45 -0.09
N -1.64 1.07 1.11

Rotational constants (GHz): 0.712, 0.503, 0.395